One bond to hydrogen stretched or pressed, calculated positions (bohr) and forces (hartree/bohr, ±0.00018). Atoms in the order of the SMILES, hydrogens last

molecule	bond	relaxed length (bohr)	length (bohr)	force on H, away from its neighbour (hartree/bohr)	energy above the relaxed shape (hartree)
C=C(C)[C@@H]1N[C@@H]1C(F)(F)F	C3–H15	2.061	2.681	-0.0858	0.0360
C=C[C@@H](OC(=O)Cc1ccc(F)cc1)SC	C10–H24	2.040	1.796	0.1305	0.0140
OC/C=C\C=C/C1CCC1	C2–H12	2.061	2.474	-0.0747	0.0190

C=C(C)[C@@H]1N[C@@H]1C(F)(F)F

18
positions, forces
C 2.271 -2.175 -2.405 0.0000 0.0001 -0.0019
C 1.601 0.054 -1.449 -0.0062 0.0046 0.0008
C 1.183 2.381 -3.007 -0.0641 0.0181 0.0070
C 1.260 0.415 1.320 0.0001 0.0003 0.0002
N 0.806 -1.790 2.922 0.0001 0.0000 -0.0001
C -1.169 0.119 2.695 0.0000 0.0000 -0.0002
C -3.587 -0.689 1.463 -0.0006 0.0002 -0.0002
F -4.737 1.316 0.411 -0.0003 -0.0006 0.0005
F -5.186 -1.624 3.194 0.0003 0.0001 -0.0001
F -3.299 -2.426 -0.316 0.0001 0.0002 0.0000
H 2.548 -2.409 -4.416 -0.0004 -0.0001 0.0002
H 2.502 -3.800 -1.194 0.0005 0.0002 0.0003
H 1.593 2.024 -4.988 -0.0053 0.0012 -0.0005
H 2.384 3.929 -2.362 -0.0060 0.0020 0.0009
H -1.357 3.212 -2.796 0.0815 -0.0261 -0.0068
H 2.439 1.899 2.107 0.0000 0.0000 0.0000
H 1.697 -1.621 4.605 0.0000 -0.0001 0.0000
H -1.527 1.379 4.266 0.0001 -0.0002 -0.0001

C=C[C@@H](OC(=O)Cc1ccc(F)cc1)SC

29
positions, forces
C 2.869 -8.274 2.182 0.0000 -0.0003 0.0000
C 1.239 -6.725 1.057 0.0004 -0.0004 0.0003
C 0.994 -4.010 1.764 0.0001 0.0003 -0.0001
O 1.365 -2.516 -0.490 -0.0003 -0.0001 0.0000
C 2.897 -0.489 -0.295 0.0002 -0.0003 0.0002
O 4.124 0.042 1.544 0.0001 0.0001 0.0001
C 2.734 1.090 -2.665 -0.0005 0.0002 -0.0004
C 0.426 2.758 -2.464 0.0004 -0.0009 -0.0001
C -1.928 1.892 -3.272 0.0013 0.0019 0.0009
C -4.082 3.363 -2.957 0.1132 0.0405 0.0386
C -3.839 5.701 -1.814 0.0031 -0.0006 0.0001
F -5.912 7.131 -1.503 -0.0004 0.0000 -0.0001
C -1.538 6.617 -0.986 0.0003 0.0010 0.0005
C 0.598 5.122 -1.318 -0.0008 0.0000 -0.0001
S -2.130 -3.455 3.001 0.0000 0.0001 0.0002
C -1.844 -0.155 3.802 0.0002 0.0000 -0.0002
H 2.994 -10.243 1.659 -0.0001 0.0003 0.0000
H 4.111 -7.609 3.663 -0.0001 0.0001 -0.0001
H -0.005 -7.389 -0.426 -0.0002 0.0000 -0.0002
H 2.405 -3.453 3.149 -0.0001 0.0001 -0.0001
H 4.442 2.219 -2.796 0.0003 0.0001 0.0001
H 2.589 -0.145 -4.302 0.0001 0.0000 0.0000
H -2.085 0.044 -4.129 -0.0001 -0.0001 -0.0001
H -5.697 2.798 -3.502 -0.1171 -0.0416 -0.0398
H -1.434 8.456 -0.104 0.0001 -0.0004 -0.0002
H 2.412 5.795 -0.660 0.0001 0.0001 0.0000
H -3.591 0.361 4.750 -0.0002 0.0000 0.0001
H -0.259 0.152 5.073 -0.0001 -0.0001 -0.0001
H -1.636 1.000 2.113 -0.0001 -0.0001 0.0002

OC/C=C\C=C/C1CCC1

24
positions, forces
O -7.307 -3.073 -4.686 0.0028 -0.0008 0.0064
C -5.834 -3.879 -2.580 -0.0207 0.0323 0.0477
C -3.072 -3.568 -3.082 -0.0020 0.0030 0.0037
C -1.446 -2.101 -1.794 0.0001 0.0002 0.0004
C -2.041 -0.553 0.396 -0.0002 0.0009 0.0009
C -0.393 0.922 1.650 0.0005 -0.0003 -0.0004
C 2.335 1.296 1.118 0.0003 0.0005 0.0004
C 4.239 0.971 3.326 -0.0005 0.0004 0.0004
C 5.744 3.228 2.257 0.0002 -0.0003 -0.0006
C 3.321 4.047 0.858 -0.0005 0.0000 0.0007
H -6.817 -1.369 -5.068 0.0001 -0.0004 0.0000
H -6.531 -2.695 -0.522 0.0205 -0.0372 -0.0615
H -6.290 -5.871 -2.336 -0.0016 0.0024 0.0033
H -2.371 -4.603 -4.705 -0.0008 -0.0003 0.0000
H 0.493 -2.066 -2.447 0.0000 -0.0001 -0.0002
H -3.972 -0.579 1.070 0.0013 0.0001 -0.0003
H -1.110 1.990 3.250 -0.0001 -0.0001 0.0000
H 2.969 0.190 -0.496 0.0001 -0.0002 -0.0003
H 5.179 -0.847 3.512 0.0000 0.0000 0.0001
H 3.344 1.459 5.118 0.0002 -0.0002 -0.0005
H 7.191 2.599 0.934 -0.0002 0.0000 0.0002
H 6.582 4.548 3.588 0.0001 0.0001 0.0002
H 3.483 4.827 -1.036 0.0001 0.0001 -0.0002
H 2.190 5.321 2.020 0.0003 -0.0003 -0.0003